Bond dissociation enthalpy by substituent (calculated, isolated molecules, 298.15 K, ±2 kJ/mol)

substituent: molecule | product | bond dissociation enthalpy (kJ/mol)
cyanomethyl: COC(=O)CCCCC#N | [CH2]CC(=O)OC + [CH2]CC#N | 383
methylthio: COC(=O)CCCSC | [CH2]CC(=O)OC + [CH2]SC | 347
chloro: COC(=O)CCCCl | [CH2]CC(=O)OC + [CH2]Cl | 375
trifluoromethyl: COC(=O)CCCC(F)(F)F | [CH2]CC(=O)OC + [CH2]C(F)(F)F | 390
ethynyl: C#CCCCC(=O)OC | C#C[CH2] + [CH2]CC(=O)OC | 333
formyl: COC(=O)CCCC=O | [CH2]CC(=O)OC + [CH2]C=O | 350
carboxy: COC(=O)CCCC(=O)O | [CH2]CC(=O)OC + [CH2]C(=O)O | 362
H: CCCC(=O)OC | [CH3] + [CH2]CC(=O)OC | 376
allyl: C=CCCCCC(=O)OC | [CH2]CC=C + [CH2]CC(=O)OC | 375
mercapto: COC(=O)CCCS | [CH2]CC(=O)OC + [CH2]S | 352
hydroxymethyl: COC(=O)CCCCO | [CH2]CC(=O)OC + [CH2]CO | 375
cyano: COC(=O)CCCC#N | [CH2]CC(=O)OC + [CH2]C#N | 353
isopropyl: COC(=O)CCCC(C)C | [CH2]CC(=O)OC + [CH2]C(C)C | 373
ethyl: CCCCCC(=O)OC | [CH2]CC + [CH2]CC(=O)OC | 373
methylsulfonyl: COC(=O)CCCS(C)(=O)=O | [CH2]CC(=O)OC + [CH2]S(C)(=O)=O | 394
tert-butyl: COC(=O)CCCC(C)(C)C | [CH2]CC(=O)OC + [CH2]C(C)(C)C | 373
amino: COC(=O)CCCN | [CH2]CC(=O)OC + [CH2]N | 348
methoxy: COCCCC(=O)OC | [CH2]OC + [CH2]CC(=O)OC | 366
phenyl: COC(=O)CCCc1ccccc1 | [CH2]CC(=O)OC + [CH2]c1ccccc1 | 327
propargyl: C#CCCCCC(=O)OC | C#CC[CH2] + [CH2]CC(=O)OC | 379